**Bonds broken and formed, computed (isolated molecules, 298.15 K, bond dissociation enthalpies in kcal/mol, from a machine-learned potential, ±0.6 kcal/mol)**

O=[N+]([O-])c1c[nH]c(-c2ccccc2)n1 + hydrogen sulfide (S) -> thiophenol (Sc1ccccc1) + O=[N+]([O-])c1c[nH]cn1; broken C-C in O=[N+]([O-])c1c[nH]c(-c2ccccc2)n1 126.4, S-H in hydrogen sulfide (S) 90.9; formed C-S in thiophenol (Sc1ccccc1) 87.6, C-H in O=[N+]([O-])c1c[nH]cn1 118.1; ΔH 217.3 - 205.7 = 11.6 kcal/mol